Bond dissociation enthalpies of COCC(=O)c1cccc(C(C)C)c1 (computed, gas phase, 298.15 K, from a machine-learned potential, ±2 kJ/mol):

{"bond": "C-H", "radicals_formed": "COCC(=O)c1c[c]cc(C(C)C)c1 + hydrogen atom, [H]", "bond_dissociation_enthalpy_kj_per_mol": 470.7}
{"bond": "C-H", "radicals_formed": "COCC(=O)c1cc[c]c(C(C)C)c1 + hydrogen atom, [H]", "bond_dissociation_enthalpy_kj_per_mol": 470.7}
{"bond": "C-H", "radicals_formed": "COCC(=O)c1[c]ccc(C(C)C)c1 + hydrogen atom, [H]", "bond_dissociation_enthalpy_kj_per_mol": 468.7}
{"bond": "C-H", "radicals_formed": "COCC(=O)c1[c]c(C(C)C)ccc1 + hydrogen atom, [H]", "bond_dissociation_enthalpy_kj_per_mol": 464.7}
{"bond": "C-H", "radicals_formed": "[CH2]C(C)c1cccc(C(=O)COC)c1 + hydrogen atom, [H]", "bond_dissociation_enthalpy_kj_per_mol": 425.9}
{"bond": "C-C", "radicals_formed": "COCC(=O)c1c[c]ccc1 + isopropyl radical, C[CH]C", "bond_dissociation_enthalpy_kj_per_mol": 423.4}
{"bond": "C-C", "radicals_formed": "COC[C]=O + CC(C)c1c[c]ccc1", "bond_dissociation_enthalpy_kj_per_mol": 406.7}
{"bond": "C-H", "radicals_formed": "[CH2]OCC(=O)c1cccc(C(C)C)c1 + hydrogen atom, [H]", "bond_dissociation_enthalpy_kj_per_mol": 405.3}
{"bond": "C-H", "radicals_formed": "COCC(=O)c1cccc([C](C)C)c1 + hydrogen atom, [H]", "bond_dissociation_enthalpy_kj_per_mol": 364.2}
{"bond": "C-H", "radicals_formed": "CO[CH]C(=O)c1cccc(C(C)C)c1 + hydrogen atom, [H]", "bond_dissociation_enthalpy_kj_per_mol": 352.4}
{"bond": "C-O", "radicals_formed": "methyl radical, [CH3] + CC(C)c1cccc(C(=O)C[O])c1", "bond_dissociation_enthalpy_kj_per_mol": 348.6}
{"bond": "C-C", "radicals_formed": "[CH2]OC + CC(C)c1cccc([C]=O)c1", "bond_dissociation_enthalpy_kj_per_mol": 327.9}
{"bond": "C-O", "radicals_formed": "methoxy radical, C[O] + [CH2]C(=O)c1cccc(C(C)C)c1", "bond_dissociation_enthalpy_kj_per_mol": 324.7}
{"bond": "C-C", "radicals_formed": "C[CH]c1cccc(C(=O)COC)c1 + methyl radical, [CH3]", "bond_dissociation_enthalpy_kj_per_mol": 322.0}